Calculated geometry (isolated molecules, Å, at the energy minimum)

**COC1=C[C@@H](c2ccccc2)C1, C11H12O**

24
COC1=C[C@@H](c2ccccc2)C1
C 2.71 -0.98 2.90
O 1.37 -1.42 2.72
C 0.66 -0.60 1.94
C 0.88 0.54 1.27
C -0.55 0.60 0.76
C -0.78 0.54 -0.72
C -1.79 1.28 -1.32
C -2.02 1.21 -2.69
C -1.24 0.38 -3.48
C -0.23 -0.38 -2.89
C 0.00 -0.29 -1.53
C -0.78 -0.74 1.55
H 3.20 -1.72 3.53
H 3.22 -0.92 1.94
H 2.73 -0.00 3.38
H 1.74 1.19 1.11
H -1.13 1.43 1.19
H -2.40 1.93 -0.70
H -2.81 1.80 -3.13
H -1.42 0.31 -4.54
H 0.39 -1.02 -3.50
H 0.80 -0.87 -1.08
H -1.02 -1.59 0.91
H -1.50 -0.68 2.37

Rotational constants (GHz): 2.728, 0.465, 0.429

**CO/C=N/CCOC, C5H11NO2**

19
CO/C=N/CCOC
C -2.49 -1.28 1.63
O -2.72 -0.39 0.54
C -1.71 0.44 0.27
N -0.63 0.47 0.93
C 0.37 1.41 0.46
C 1.52 0.67 -0.18
O 1.06 0.12 -1.40
C 2.04 -0.68 -2.01
H -3.40 -1.87 1.72
H -1.64 -1.92 1.42
H -2.30 -0.72 2.54
H -1.94 1.08 -0.58
H 0.75 1.97 1.32
H -0.03 2.13 -0.26
H 1.87 -0.12 0.49
H 2.35 1.36 -0.37
H 2.94 -0.10 -2.24
H 2.33 -1.52 -1.36
H 1.62 -1.07 -2.93

Rotational constants (GHz): 3.861, 0.968, 0.870

**CO/C=N\CCOC, C5H11NO2**

19
CO/C=N\CCOC
C -3.44 -0.83 -1.67
O -2.22 -0.64 -0.97
C -1.48 0.40 -1.43
N -0.36 0.74 -0.95
C 0.14 -0.05 0.17
C 1.49 0.49 0.58
O 1.95 -0.27 1.67
C 3.21 0.17 2.12
H -4.08 0.04 -1.58
H -3.92 -1.69 -1.21
H -3.26 -1.05 -2.73
H -1.91 0.95 -2.26
H -0.55 -0.01 1.02
H 0.23 -1.10 -0.11
H 2.19 0.43 -0.26
H 1.39 1.55 0.86
H 3.16 1.21 2.46
H 3.50 -0.46 2.95
H 3.96 0.10 1.33

Rotational constants (GHz): 9.008, 0.662, 0.626